**Computed conformers (gas phase, atoms numbered as in the SMILES, hydrogens last, ±0.4 kJ/mol)**

CC(C)(C)C[C@H]1CC[C@@H]2CCCCCO[C@H]2C1:

conformer: shape, ΔE (kJ/mol)
1: C1-C2-C5-C6 -55°; C2-C5-C6-C7 96°; C5 on C6 equatorial; C10 on C9 equatorial; O15 on C16 equatorial, 0.00
2: C1-C2-C5-C6 -55°; C2-C5-C6-C7 97°; C5 on C6 equatorial; C10 on C9 equatorial; O15 on C16 equatorial, 0.99
3: C1-C2-C5-C6 -41°; C2-C5-C6-C7 174°; C5 on C6 equatorial; C10 on C9 equatorial; O15 on C16 equatorial, 2.45
4: C1-C2-C5-C6 -84°; C2-C5-C6-C7 63°; C5 on C6 equatorial; C10 on C9 equatorial; O15 on C16 equatorial, 2.72
5: C1-C2-C5-C6 168°; C2-C5-C6-C7 72°; C5 on C6 equatorial; C10 on C9 equatorial; O15 on C16 equatorial, 4.04

O=CCC(O)(O)Cl:

1: O1-C2-C3-C4 -17°; C2-C3-C4-O5 173°; C3-C4-O5-H11 -173°; C3-C4-O6-H12 -53°; hydrogen bond O6-H···O1 1.94 Å, 0.00
2: O1-C2-C3-C4 19°; C2-C3-C4-O5 70°; C3-C4-O5-H11 -172°; C3-C4-O6-H12 52°; hydrogen bond O6-H···O1 1.93 Å, 6.26
3: O1-C2-C3-C4 -148°; C2-C3-C4-O5 176°; C3-C4-O5-H11 161°; C3-C4-O6-H12 -176°, 18.89
4: O1-C2-C3-C4 152°; C2-C3-C4-O5 62°; C3-C4-O5-H11 -176°; C3-C4-O6-H12 -65°, 21.82

O=C(Cc1cccs1)O/N=C\c1ccco1:

1: O1-C2-C3-C4 150°; C2-C3-C4-C5 114°; O1-C2-O9-N10 4°; C2-O9-N10-C11 -171°; N10-C11-C12-C13 1°, 0.00
2: O1-C2-C3-C4 -100°; C2-C3-C4-C5 63°; O1-C2-O9-N10 -176°; C2-O9-N10-C11 -175°; N10-C11-C12-C13 1°, 2.97
3: O1-C2-C3-C4 0°; C2-C3-C4-C5 -100°; O1-C2-O9-N10 -180°; C2-O9-N10-C11 180°; N10-C11-C12-C13 1°, 4.02
4: O1-C2-C3-C4 2°; C2-C3-C4-C5 -90°; O1-C2-O9-N10 -179°; C2-O9-N10-C11 179°; N10-C11-C12-C13 1°, 4.37
5: O1-C2-C3-C4 -111°; C2-C3-C4-C5 56°; O1-C2-O9-N10 -2°; C2-O9-N10-C11 174°; N10-C11-C12-C13 -4°, 4.51

O=C(C[C@H]1O[C@H](C(=O)F)[C@H]1S)c1cccs1:

1: O1-C2-C3-C4 5°; C2-C3-C4-O5 -176°; O5-C6-C7-O8 143°; C6-C10-S11-H22 179°; O1-C2-C12-C13 180°, 0.00
2: O1-C2-C3-C4 6°; C2-C3-C4-O5 -176°; O5-C6-C7-O8 -6°; C6-C10-S11-H22 178°; O1-C2-C12-C13 -1°, 1.63
3: O1-C2-C3-C4 -72°; C2-C3-C4-O5 -29°; O5-C6-C7-O8 -3°; C6-C10-S11-H22 51°; O1-C2-C12-C13 176°, 3.46
4: O1-C2-C3-C4 -4°; C2-C3-C4-O5 -177°; O5-C6-C7-O8 142°; C6-C10-S11-H22 38°; O1-C2-C12-C13 -178°, 3.84
5: O1-C2-C3-C4 -24°; C2-C3-C4-O5 -43°; O5-C6-C7-O8 -3°; C6-C10-S11-H22 45°; O1-C2-C12-C13 180°, 4.59